Computed conformers (gas phase, atoms numbered as in the SMILES, hydrogens last, ±0.4 kJ/mol)

CO[C@@]1(CO)CS[C@@](C(C)=O)(C(F)F)O1:

conformer: shape | energy above the lowest (kJ/mol)
- 1: C1-O2-C3-C4 62°; O2-C3-C4-O5 174°; C3-C4-O5-H21 46°; S7-C8-C9-C10 75°; S7-C8-C12-F13 64°; hydrogen bond O5-H···O11 2.01 Å | 0.00
- 2: C1-O2-C3-C4 -53°; O2-C3-C4-O5 -176°; C3-C4-O5-H21 45°; S7-C8-C9-C10 77°; S7-C8-C12-F13 -52°; hydrogen bond O5-H···O11 2.06 Å | 1.06
- 3: C1-O2-C3-C4 -177°; O2-C3-C4-O5 174°; C3-C4-O5-H21 56°; S7-C8-C9-C10 72°; S7-C8-C12-F13 71°; hydrogen bond O5-H···O11 1.88 Å | 3.66
- 4: C1-O2-C3-C4 53°; O2-C3-C4-O5 -78°; C3-C4-O5-H21 -67°; S7-C8-C9-C10 64°; S7-C8-C12-F13 54°; hydrogen bond O5-H···O11 1.96 Å | 5.88
- 5: C1-O2-C3-C4 167°; O2-C3-C4-O5 59°; C3-C4-O5-H21 -59°; S7-C8-C9-C10 73°; S7-C8-C12-F13 -176° | 10.47

CO[C@@]1(CO[C@@H]2C[C@@H]3S[C@H](C#N)[C@@H](NN)[C@@H]32)CN(CN)[C@H]1C(=O)O:

- 1: C1-O2-C3-C4 -68°; O2-C3-C4-O5 -59°; C3-C4-O5-C6 -165°; C4-O5-C6-C7 -69°; C10-C13-N14-N15 -69°; hydrogen bond N20-H···O23 2.27 Å; hydrogen bond O24-H···O2 1.67 Å | 0.00
- 2: C1-O2-C3-C4 -163°; O2-C3-C4-O5 -178°; C3-C4-O5-C6 146°; C4-O5-C6-C7 -66°; C10-C13-N14-N15 -78° | 4.35
- 3: C1-O2-C3-C4 48°; O2-C3-C4-O5 56°; C3-C4-O5-C6 163°; C4-O5-C6-C7 -71°; C10-C13-N14-N15 -80° | 7.06
- 4: C1-O2-C3-C4 -170°; O2-C3-C4-O5 70°; C3-C4-O5-C6 -99°; C4-O5-C6-C7 -93°; C10-C13-N14-N15 -82° | 14.04
- 5: C1-O2-C3-C4 -109°; O2-C3-C4-O5 67°; C3-C4-O5-C6 -100°; C4-O5-C6-C7 -86°; C10-C13-N14-N15 -80°; hydrogen bond N20-H···O23 2.13 Å | 16.06